**Tautomers, calculated (isolated molecules, 298.15 K, ±0.014 to 0.04 eV)**

tautomer A: tautomer B | ΔH (A to B) (eV) | ΔG (A to B) (eV)
C#CCC1CCC(C(=O)OC)C1=O: C#CCC1CCC(=C(O)OC)C1=O | 0.298 | 0.327
C#CCC1CCC(C(=O)OC)C1=O: C#CCC1=C(O)C(=C(O)OC)CC1 | 1.236 | 1.219
C#CCC1CCC(C(=O)OC)C1=O: C#CCC1CCC(C(=O)OC)=C1O | -0.038 | -0.018
C#CCC1CCC(C(=O)OC)C1=O: C#CCC1=C(O)C(C(=O)OC)CC1 | 0.326 | 0.331
Sc1ccc(Br)o1: S=C1CC=C(Br)O1 | 0.206 | 0.222
CC(=O)Nc1c[nH]c(S)c1[Si](C)(C)CS: CC(O)=NC1=CN=C(S)C1[Si](C)(C)CS | 0.873 | 0.896
CC(=O)Nc1c[nH]c(S)c1[Si](C)(C)CS: C=C(O)Nc1c[nH]c(S)c1[Si](C)(C)CS | 1.140 | 1.135
CC(=O)Nc1c[nH]c(S)c1[Si](C)(C)CS: C=C(O)NC1=CNC(=S)C1[Si](C)(C)CS | 1.193 | 1.259
CC(=O)Nc1c[nH]c(S)c1[Si](C)(C)CS: CC(=O)NC1=CNC(=S)C1[Si](C)(C)CS | -0.004 | 0.019
C=Cc1ccnc(N)n1: C=Cc1ccnc(=N)[nH]1 | 0.753 | 0.735
C=Cc1ccnc(N)n1: C=Cc1cc[nH]c(=N)n1 | 0.739 | 0.727
CC(C(=O)S)C(=O)Nc1c(S(=O)(=O)NC=NO)noc1C(C)C: CC(C(O)=S)=C(O)Nc1c(S(=O)(=O)NC=NO)noc1C(C)C | 0.622 | 0.631
CC(C(=O)S)C(=O)Nc1c(S(=O)(=O)NC=NO)noc1C(C)C: CC(C(O)=S)=C(O)Nc1c(S(=O)(=O)NCN=O)noc1C(C)C | 1.598 | 1.575
CC(C(=O)S)C(=O)Nc1c(S(=O)(=O)NC=NO)noc1C(C)C: CC(C(=O)Nc1c(S(=O)(=O)NC=NO)noc1C(C)C)C(O)=S | 0.512 | 0.516
CC(C(=O)S)C(=O)Nc1c(S(=O)(=O)NC=NO)noc1C(C)C: CC(C(=O)Nc1c(S(=O)(=O)NCN=O)noc1C(C)C)C(O)=S | 1.149 | 1.124
N#Cc1cc(C(=O)O)n[nH]1: N#CC1=CC(C(=O)O)N=N1 | 1.374 | 1.358
N#Cc1cc(C(=O)O)n[nH]1: N#Cc1cc(C(=O)O)[nH]n1 | -0.127 | -0.119
N#Cc1cc(C(=O)O)n[nH]1: N#CC1=CC(=C(O)O)N=N1 | 1.175 | 1.193